Heats of reaction, calculated (gas phase, 298.15 K, ±0.03 eV):

reaction	ΔH (eV)
C#Cc1ccc(OC)nc1 + hydrogen ([H][H]) = C=Cc1ccc(OC)nc1	-1.783
ClC[SiH2]c1ccco1 + chlorine (ClCl) = ClC[SiH2]c1cc(Cl)co1 + hydrogen chloride (Cl)	-1.111